**Bond strengths (computed, isolated molecules, 298.15 K, some bonds left out, from a machine-learned potential, ±0.02 eV)**

COc1cccc(OCCN)c1:

bond	radicals formed	bond dissociation enthalpy (eV)
C-O	methyl radical, [CH3] + NCCOc1cccc([O])c1	2.773
C-O	methoxy radical, C[O] + NCCOc1c[c]ccc1	4.416
C-O	COc1c[c]ccc1 + NCC[O]	4.428
C-O	COc1cccc([O])c1 + [CH2]CN	2.912
C-C	[CH2]Oc1cccc(OC)c1 + [CH2]N	3.544
C-N	[CH2]COc1cccc(OC)c1 + amino radical, [NH2]	3.783
C-H	[CH2]Oc1cccc(OCCN)c1 + hydrogen atom, [H]	4.233
C-H	COc1[c]ccc(OCCN)c1 + hydrogen atom, [H]	4.928
C-H	COc1c[c]cc(OCCN)c1 + hydrogen atom, [H]	4.876
C-H	COc1cc[c]c(OCCN)c1 + hydrogen atom, [H]	4.933
C-H	COc1cccc(O[CH]CN)c1 + hydrogen atom, [H]	4.204
C-H	COc1cccc(OC[CH]N)c1 + hydrogen atom, [H]	3.996
N-H	COc1cccc(OCC[NH])c1 + hydrogen atom, [H]	4.376
C-H	COc1[c]c(OCCN)ccc1 + hydrogen atom, [H]	4.979

C=CC=C(C)C(=O)c1ccco1:

bond	radicals formed	bond dissociation enthalpy (eV)
C-C	vinyl radical, [CH]=C + [CH]=C(C)C(=O)c1ccco1	5.001
C-C	C=CC=[C]C(=O)c1ccco1 + methyl radical, [CH3]	4.360
C-C	C=CC=[C]C + O=[C]c1ccco1	4.082
C-C	C=CC=C(C)[C]=O + [c]1ccco1	4.491
C-H	[CH]=CC=C(C)C(=O)c1ccco1 + hydrogen atom, [H]	4.856
C-H	C=[C]C=C(C)C(=O)c1ccco1 + hydrogen atom, [H]	4.159
C-H	C=C[C]=C(C)C(=O)c1ccco1 + hydrogen atom, [H]	4.367
C-H	[CH2]C(=CC=C)C(=O)c1ccco1 + hydrogen atom, [H]	3.697
C-H	C=CC=C(C)C(=O)c1[c]cco1 + hydrogen atom, [H]	5.250
C-H	C=CC=C(C)C(=O)c1c[c]co1 + hydrogen atom, [H]	5.211
C-H	C=CC=C(C)C(=O)c1cc[c]o1 + hydrogen atom, [H]	5.181

CC(=O)NCNCC#N:

bond	radicals formed	bond dissociation enthalpy (eV)
C-C	methyl radical, [CH3] + N#CCNCN[C]=O	3.936
C-N	acetyl radical, C[C]=O + N#CCNC[NH]	4.296
C-N	CC([NH])=O + [CH2]NCC#N	4.085
C-N	[CH2]NC(C)=O + N#CC[NH]	3.624
C-N	CC(=O)NC[NH] + [CH2]C#N	3.360
C-H	[CH2]C(=O)NCNCC#N + hydrogen atom, [H]	4.288
N-H	CC(=O)[N]CNCC#N + hydrogen atom, [H]	4.733
C-H	CC(=O)N[CH]NCC#N + hydrogen atom, [H]	4.183
N-H	CC(=O)NC[N]CC#N + hydrogen atom, [H]	4.335
C-H	CC(=O)NCN[CH]C#N + hydrogen atom, [H]	3.568